# Bonds broken and formed (calculated, gas phase, 298.15 K, bond dissociation enthalpies in kJ/mol, from a machine-learned potential, ±3 kJ/mol)

CC(=O)OCC=Cc1cccc(Br)c1 + hydrogen chloride, Cl -> CC(=O)OCC=Cc1cc(Br)ccc1Cl + hydrogen, [H][H]; broken C-H in CC(=O)OCC=Cc1cccc(Br)c1 472.8, Cl-H in hydrogen chloride, Cl 431.1; formed C-Cl in CC(=O)OCC=Cc1cc(Br)ccc1Cl 402.0, H-H in hydrogen, [H][H] 435.4; ΔH 903.9 - 837.4 = 66.5 kJ/mol